Calculated bond dissociation enthalpies (isolated molecules, 298.15 K, from a machine-learned potential, ±2 kJ/mol)

**CC#CCC(=N)OCC(F)(F)F**

bond	radicals formed	bond dissociation enthalpy (kJ/mol)
C-O	CC#CCC(=N)[O] + [CH2]C(F)(F)F	343.0
C-H	CC#C[CH]C(=N)OCC(F)(F)F + hydrogen atom ([H])	353.9
C-C	[CH2]C#CC + N=[C]OCC(F)(F)F	357.1
C-H	[CH2]C#CCC(=N)OCC(F)(F)F + hydrogen atom ([H])	383.5
C-C	[CH2]OC(=N)CC#CC + F[C](F)F	406.7
C-H	CC#CCC(=N)O[CH]C(F)(F)F + hydrogen atom ([H])	416.5
C-O	CC#CC[C]=N + [O]CC(F)(F)F	425.9
N-H	CC#CCC(=[N])OCC(F)(F)F + hydrogen atom ([H])	429.5
C-C	[C]#CC + [CH2]C(=N)OCC(F)(F)F	497.1
C-C	methyl radical ([CH3]) + [C]#CCC(=N)OCC(F)(F)F	530.0
C-F	CC#CCC(=N)OC[C](F)F + fluorine atom ([F])	531.9

**O=Cc1ccccc1Cl**

bond	radicals formed	bond dissociation enthalpy (kJ/mol)
C-H	O=[C]c1ccccc1Cl + hydrogen atom ([H])	381.8
C-Cl	O=Cc1[c]cccc1 + chlorine atom ([Cl])	399.5
C-C	formyl radical ([CH]=O) + Clc1[c]cccc1	412.8
C-H	O=Cc1cc[c]cc1Cl + hydrogen atom ([H])	473.0
C-H	O=Cc1c[c]ccc1Cl + hydrogen atom ([H])	475.2
C-H	O=Cc1ccc[c]c1Cl + hydrogen atom ([H])	479.9
C-H	O=Cc1[c]cccc1Cl + hydrogen atom ([H])	481.3